Conformers (calculated, isolated molecules, atoms numbered as in the SMILES, hydrogens last, ±0.1 kcal/mol)

NC(=O)/C=N/CCl

conformer	shape	ΔE (kcal/mol)
1	H8-N1-C2-O3 2°; N1-C2-C4-N5 -2°; C4-N5-C6-Cl7 -120°	0.00
2	H8-N1-C2-O3 1°; N1-C2-C4-N5 0°; C4-N5-C6-Cl7 -179°	1.61

12
NC(=O)/C=N/CCl conformer 1, 0.00 kcal/mol
N -1.692 -1.269 -0.573
C -0.792 -0.635 -1.349
O -0.753 -0.679 -2.565
C 0.221 0.178 -0.596
N 0.173 0.260 0.669
C 1.180 1.076 1.299
Cl 2.125 0.074 2.424
H -2.384 -1.851 -1.004
H -1.624 -1.186 0.425
H 0.969 0.669 -1.220
H 0.695 1.843 1.894
H 1.883 1.520 0.595

12
NC(=O)/C=N/CCl conformer 2, 1.61 kcal/mol
N -1.166 -0.008 1.850
C 0.165 -0.130 1.687
O 0.976 -0.270 2.584
C 0.628 -0.082 0.260
N -0.208 0.065 -0.682
C 0.329 0.098 -2.023
Cl -0.969 0.349 -3.207
H -1.549 -0.023 2.775
H -1.751 0.110 1.042
H 1.708 -0.183 0.133
H 0.807 -0.845 -2.274
H 1.031 0.919 -2.146

NC(=O)/C=N\CCl

conformer	shape	ΔE (kcal/mol)
1	H8-N1-C2-O3 180°; N1-C2-C4-N5 -180°; C4-N5-C6-Cl7 -180°	0.00
2	H8-N1-C2-O3 2°; N1-C2-C4-N5 -53°; C4-N5-C6-Cl7 96°	0.23
3	H8-N1-C2-O3 7°; N1-C2-C4-N5 -59°; C4-N5-C6-Cl7 -141°	3.29

12
NC(=O)/C=N\CCl conformer 1, 0.00 kcal/mol
N 1.527 -0.114 -1.737
C 0.851 0.119 -0.585
O 1.299 0.777 0.334
C -0.513 -0.515 -0.546
N -1.351 -0.447 0.403
C -1.055 0.282 1.607
Cl -2.443 0.158 2.724
H 1.138 -0.662 -2.478
H 2.446 0.274 -1.842
H -0.813 -1.088 -1.421
H -0.192 -0.122 2.125
H -0.894 1.337 1.414

12
NC(=O)/C=N\CCl conformer 2, 0.23 kcal/mol
N 1.370 -0.383 0.726
C 0.678 -1.171 -0.125
O 0.678 -2.386 -0.085
C -0.119 -0.478 -1.209
N -0.983 0.450 -1.108
C -1.281 0.990 0.199
Cl -0.301 2.465 0.472
H 1.942 -0.827 1.424
H 1.358 0.619 0.652
H 0.042 -0.907 -2.193
H -1.069 0.318 1.028
H -2.315 1.312 0.219

12
NC(=O)/C=N\CCl conformer 3, 3.29 kcal/mol
N 0.707 1.341 -0.752
C -0.505 0.771 -0.978
O -1.016 0.685 -2.075
C -1.220 0.223 0.236
N -0.820 -0.675 1.042
C 0.478 -1.271 0.855
Cl 0.375 -3.012 1.206
H 1.152 1.813 -1.520
H 1.015 1.542 0.181
H -2.222 0.618 0.376
H 1.172 -0.852 1.579
H 0.882 -1.182 -0.151

N#CCC[C@](O)(S)C#N

conformer	shape	ΔE (kcal/mol)
1	C2-C3-C4-C5 179°; C3-C4-C5-O6 -57°; C4-C5-O6-H14 -172°; C4-C5-S7-H15 57°	0.00
2	C2-C3-C4-C5 -180°; C3-C4-C5-O6 -175°; C4-C5-O6-H14 -173°; C4-C5-S7-H15 58°	0.47
3	C2-C3-C4-C5 176°; C3-C4-C5-O6 -56°; C4-C5-O6-H14 -81°; C4-C5-S7-H15 -173°	0.91
4	C2-C3-C4-C5 68°; C3-C4-C5-O6 43°; C4-C5-O6-H14 -173°; C4-C5-S7-H15 58°	1.26
5	C2-C3-C4-C5 -178°; C3-C4-C5-O6 62°; C4-C5-O6-H14 -173°; C4-C5-S7-H15 -153°	1.33

15
N#CCC[C@](O)(S)C#N conformer 1, 0.00 kcal/mol
N -0.263 -1.484 3.492
C -0.211 -0.749 2.602
C -0.146 0.149 1.451
C 0.036 -0.647 0.157
C 0.085 0.267 -1.064
O -1.106 1.007 -1.068
S 0.327 -0.676 -2.610
C 1.259 1.167 -0.978
N 2.162 1.884 -0.890
H -1.062 0.735 1.408
H 0.685 0.840 1.597
H 0.951 -1.234 0.195
H -0.802 -1.329 0.019
H -1.156 1.503 -1.892
H -0.760 -1.435 -2.419

15
N#CCC[C@](O)(S)C#N conformer 2, 0.47 kcal/mol
N -2.939 1.598 -1.808
C -2.013 0.960 -1.540
C -0.840 0.171 -1.172
C -0.461 0.418 0.286
C 0.767 -0.369 0.740
O 0.891 -0.119 2.112
S 2.287 0.074 -0.181
C 0.575 -1.814 0.479
N 0.415 -2.940 0.270
H -0.017 0.440 -1.833
H -1.065 -0.883 -1.338
H -1.283 0.137 0.943
H -0.248 1.473 0.455
H 1.713 -0.512 2.422
H 2.217 1.367 0.166

15
N#CCC[C@](O)(S)C#N conformer 3, 0.91 kcal/mol
N -3.213 2.053 -0.586
C -2.168 1.702 -0.237
C -0.852 1.222 0.179
C -0.598 -0.186 -0.358
C 0.813 -0.668 -0.005
O 1.803 0.216 -0.472
S 0.991 -2.339 -0.713
C 0.972 -0.731 1.458
N 1.052 -0.771 2.610
H -0.093 1.909 -0.190
H -0.806 1.231 1.268
H -1.331 -0.884 0.044
H -0.687 -0.194 -1.446
H 1.938 0.024 -1.405
H 2.179 -2.584 -0.147

15
N#CCC[C@](O)(S)C#N conformer 4, 1.26 kcal/mol
N 2.058 1.111 -2.084
C 1.667 1.086 -0.996
C 1.163 1.041 0.376
C -0.326 0.717 0.497
C -0.708 -0.712 0.080
O 0.266 -1.568 0.618
S -0.958 -0.967 -1.716
C -2.038 -1.015 0.660
N -3.067 -1.255 1.129
H 1.748 0.310 0.929
H 1.340 2.018 0.824
H -0.585 0.821 1.551
H -0.933 1.421 -0.068
H 0.110 -2.454 0.277
H 0.263 -0.553 -2.078

COc1ccc(-c2ccnc(O)c2)cc1

conformer	shape	ΔE (kcal/mol)
1	C1-O2-C3-C4 1°; C5-C6-C7-C8 -144°; N10-C11-O12-H23 0°	0.00
2	C1-O2-C3-C4 0°; C5-C6-C7-C8 -35°; N10-C11-O12-H23 0°	0.02
3	C1-O2-C3-C4 0°; C5-C6-C7-C8 -38°; N10-C11-O12-H23 180°	5.02

N[C@](O)(Cc1cccs1)c1ccco1

conformer	shape	ΔE (kcal/mol)
1	H15-N1-C2-O3 -62°; N1-C2-O3-H17 -170°; N1-C2-C4-C5 176°; C2-C4-C5-C6 -91°; N1-C2-C10-C11 -110°	0.00
2	H15-N1-C2-O3 -61°; N1-C2-O3-H17 -169°; N1-C2-C4-C5 177°; C2-C4-C5-C6 81°; N1-C2-C10-C11 -112°	0.47
3	H15-N1-C2-O3 177°; N1-C2-O3-H17 55°; N1-C2-C4-C5 -59°; C2-C4-C5-C6 -83°; N1-C2-C10-C11 -10°	0.85
4	H15-N1-C2-O3 -159°; N1-C2-O3-H17 34°; N1-C2-C4-C5 50°; C2-C4-C5-C6 70°; N1-C2-C10-C11 -127°	0.93
5	H15-N1-C2-O3 -55°; N1-C2-O3-H17 164°; N1-C2-C4-C5 -63°; C2-C4-C5-C6 -83°; N1-C2-C10-C11 16°	1.60

N#CC/C=C\c1cccc(Cc2ccccc2)c1

conformer	shape	ΔE (kcal/mol)
1	C2-C3-C4-C5 -103°; C4-C5-C6-C7 -140°; C9-C10-C11-C12 114°; C10-C11-C12-C13 -83°	0.00
2	C2-C3-C4-C5 104°; C4-C5-C6-C7 142°; C9-C10-C11-C12 -124°; C10-C11-C12-C13 -99°	0.05
3	C2-C3-C4-C5 -101°; C4-C5-C6-C7 -137°; C9-C10-C11-C12 -126°; C10-C11-C12-C13 -96°	1.10
4	C2-C3-C4-C5 -100°; C4-C5-C6-C7 -138°; C9-C10-C11-C12 -122°; C10-C11-C12-C13 -96°	1.11
5	C2-C3-C4-C5 -103°; C4-C5-C6-C7 -139°; C9-C10-C11-C12 52°; C10-C11-C12-C13 54°	1.80